Conformers of C[S@](=O)C[SiH2]c1cccs1, computed (gas phase, atoms numbered as in the SMILES, hydrogens last, from a machine-learned potential, ±0.1 kcal/mol)

conformer: shape, ΔE (kcal/mol)
1: C1-S2-C4-Si5 92°; S2-C4-Si5-C6 -59°; C4-Si5-C6-C7 82°, 0.00
2: C1-S2-C4-Si5 83°; S2-C4-Si5-C6 82°; C4-Si5-C6-C7 -64°, 0.34
3: C1-S2-C4-Si5 162°; S2-C4-Si5-C6 -89°; C4-Si5-C6-C7 54°, 0.83
4: C1-S2-C4-Si5 86°; S2-C4-Si5-C6 -172°; C4-Si5-C6-C7 -108°, 1.71